Geometry of Nc1conc1C[C@H]1CCCC[C@@H]1O/C=N\O, C11H17N3O3, computed (gas phase, Å, at the energy minimum):

Rotational constants (GHz): 0.552, 0.382, 0.258

34
C11H17N3O3
H -1.61 -2.82 -3.59
N -2.60 0.15 2.25
H -2.19 0.17 -1.70
H -1.22 -1.55 -0.08
H 0.18 1.13 2.20
C 2.62 -0.22 -0.57
H 3.53 -0.40 1.37
O -0.97 -2.65 -2.89
H 0.53 0.14 -2.38
H -3.13 1.51 -1.76
H 2.62 1.68 2.33
H 1.94 2.13 0.77
C 0.24 -0.90 -2.30
H 2.38 0.58 -1.27
O 0.82 -1.67 -1.38
N -0.65 -1.30 -3.12
H -4.44 2.24 0.67
H 1.62 -1.82 0.44
H 1.16 -0.31 2.42
C 0.92 0.49 1.72
C -2.77 0.87 0.12
C 0.32 -0.12 0.46
C 2.19 1.28 1.41
C 3.22 0.40 0.70
O -3.60 1.09 2.16
C -0.96 -0.90 0.76
H 0.07 0.70 -0.23
C -2.10 0.01 1.05
H 3.34 -0.88 -1.05
C 1.36 -0.99 -0.23
H -0.80 -1.55 1.63
C -3.69 1.50 0.88
H 4.11 0.97 0.45
N -2.42 1.03 -1.23